Computed conformers of CNS(=O)(=O)c1cc(C(=O)NOC)c(Br)o1 (isolated molecules, atoms numbered as in the SMILES, hydrogens last, from a machine-learned potential, ±0.004 eV)

| conformer | shape | ΔE (eV) |
| --- | --- | --- |
| 1 | C1-N2-S3-O4 -44°; N2-S3-C6-C7 108°; C7-C8-C9-O10 -8°; C8-C9-N11-O12 165°; C9-N11-O12-C13 91° | 0.000 |
| 2 | C1-N2-S3-O4 -175°; N2-S3-C6-C7 114°; C7-C8-C9-O10 -149°; C8-C9-N11-O12 -23°; C9-N11-O12-C13 112° | 0.018 |
| 3 | C1-N2-S3-O4 44°; N2-S3-C6-C7 -113°; C7-C8-C9-O10 162°; C8-C9-N11-O12 -166°; C9-N11-O12-C13 -92° | 0.038 |
| 4 | C1-N2-S3-O4 -44°; N2-S3-C6-C7 115°; C7-C8-C9-O10 169°; C8-C9-N11-O12 -166°; C9-N11-O12-C13 -90° | 0.048 |